Calculated tautomeric equilibria (gas phase, 298.15 K, from a machine-learned potential, ±0.02 eV):

tautomer A	tautomer B	ΔH (A to B) (eV)	ΔG (A to B) (eV)
COC(=O)CC(=O)CN(C)C	COC(O)=CC(=O)CN(C)C	0.393	0.426
COC(=O)CC(=O)CN(C)C	COC(O)=CC(O)=CN(C)C	1.081	1.082
COC(=O)CC(=O)CN(C)C	COC(=O)CC(O)=CN(C)C	0.311	0.299
COC(=O)CC(=O)CN(C)C	COC(=O)C=C(O)CN(C)C	-0.038	-0.010
COC(=O)CC(=O)COC(C)=O	C=C(O)OC=C(O)CC(=O)OC	1.559	1.592
COC(=O)CC(=O)COC(C)=O	COC(O)=CC(O)=COC(C)=O	1.238	1.243
COC(=O)CC(=O)COC(C)=O	COC(O)=CC(=O)COC(C)=O	0.304	0.326
COC(=O)CC(=O)COC(C)=O	C=C(O)OCC(=O)CC(=O)OC	1.187	1.204
COC(=O)CC(=O)COP(=O)(O)O	COC(O)=CC(=O)COP(=O)(O)O	0.294	0.325
COC(=O)CC(=O)COP(=O)(O)O	COC(=O)C=C(O)COP(=O)(O)O	0.079	0.098
COC(=O)CC(=O)COP(=O)(O)O	COC(=O)CC(O)=COP(=O)(O)O	0.470	0.472
COC(=O)CC(=O)COP(=O)(O)O	COC(O)=CC(O)=COP(=O)(O)O	1.201	1.199